**Computed geometry (isolated molecules, Å, at the energy minimum)**

21
C5H12ClNOS
H 0.783 1.146 1.755
H 1.474 -3.316 0.172
H 0.632 3.285 0.393
N 0.106 2.445 0.198
C 0.364 -0.005 0.002
Cl 1.124 -2.423 -1.964
H -1.798 -0.210 -1.952
H -1.698 1.439 -1.251
H 1.895 1.395 0.407
C -2.087 0.433 -1.121
H -0.200 -2.791 -0.066
H 0.994 -1.346 1.563
H -3.168 0.433 -1.007
C 0.842 1.277 0.670
H -0.759 2.504 0.724
S -1.416 -0.279 0.384
O -1.770 0.630 1.511
H 2.230 -0.987 0.365
C 1.167 -1.204 0.492
H 0.444 0.089 -1.080
C 0.842 -2.514 -0.197
SMILES: C[S@](=O)[C@@H](CN)CCCl

29
C10H15NO2S
C -0.288 -0.435 2.311
H 0.510 2.828 4.226
N -0.562 -1.912 -2.871
S 0.315 1.099 -2.566
H -1.882 1.837 -2.422
H -0.516 -1.353 1.791
H -0.878 -1.325 -3.635
C 0.283 1.914 3.695
C 0.662 1.786 2.369
H 2.109 -0.157 -1.723
H -0.678 0.978 5.378
C 1.044 -0.396 -1.761
H 1.183 2.579 1.851
H -1.182 -1.102 4.137
C -0.665 -0.289 3.647
C 0.853 -1.622 -2.648
C 0.377 0.609 1.676
H -0.672 -2.870 -3.173
C -1.342 1.074 -1.865
H 1.403 -1.461 -3.576
H -1.294 1.348 -0.814
O 0.791 0.575 0.376
H -1.798 0.099 -2.009
H 1.102 -1.449 0.101
C 0.550 -0.619 -0.351
C -0.385 0.876 4.343
O 0.159 0.734 -4.005
H 1.311 -2.469 -2.133
H -0.511 -0.874 -0.351
SMILES: C[S@](=O)[C@H](CN)COc1ccccc1